Electron affinities of radicals (computed, gas phase, 298.15 K, machine-learned potential, ±0.5 kcal/mol):

| radical | anion | electron affinity (kcal/mol) |
| --- | --- | --- |
| C=CCC[N]C(=O)CN | C=CCC[N-]C(=O)CN | 67.4 |
| C=CCCNC(=O)[CH]N | C=CCCNC(=O)[CH-]N | 20.2 |
| [O]C(=O)c1ccc[nH]1 | O=C([O-])c1ccc[nH]1 | 85.0 |
| O=C(O)C1=CC=C[N]1 | O=C(O)c1ccc[n-]1 | 73.3 |